## Calculated conformers (gas phase, atoms numbered as in the SMILES, hydrogens last, ±0.1 kcal/mol)

### C=C[C@@H](OC(=O)Cc1ccco1)c1ccncc1

conformer,shape,energy above the lowest (kcal/mol)
1,C1-C2-C3-O4 124°; C2-C3-O4-C5 -163°; C3-O4-C5-O6 10°; O4-C5-C7-C8 67°; C5-C7-C8-C9 -110°,0.00
2,C1-C2-C3-O4 -2°; C2-C3-O4-C5 -166°; C3-O4-C5-O6 10°; O4-C5-C7-C8 67°; C5-C7-C8-C9 83°,0.13
3,C1-C2-C3-O4 115°; C2-C3-O4-C5 -89°; C3-O4-C5-O6 1°; O4-C5-C7-C8 75°; C5-C7-C8-C9 101°,0.67
4,C1-C2-C3-O4 123°; C2-C3-O4-C5 -165°; C3-O4-C5-O6 6°; O4-C5-C7-C8 83°; C5-C7-C8-C9 42°,0.75

### C=C[C@@H](OC(=O)Cc1cccs1)C(=O)OC

conformer,shape,energy above the lowest (kcal/mol)
1,C1-C2-C3-O4 -2°; C2-C3-O4-C5 -174°; C3-O4-C5-O6 9°; O4-C5-C7-C8 79°; C5-C7-C8-C9 87°,0.00
2,C1-C2-C3-O4 1°; C2-C3-O4-C5 -167°; C3-O4-C5-O6 4°; O4-C5-C7-C8 -61°; C5-C7-C8-C9 -89°,0.00
3,C1-C2-C3-O4 0°; C2-C3-O4-C5 -174°; C3-O4-C5-O6 8°; O4-C5-C7-C8 84°; C5-C7-C8-C9 -98°,0.08
4,C1-C2-C3-O4 -1°; C2-C3-O4-C5 -169°; C3-O4-C5-O6 7°; O4-C5-C7-C8 -171°; C5-C7-C8-C9 -96°,0.57
5,C1-C2-C3-O4 129°; C2-C3-O4-C5 -178°; C3-O4-C5-O6 4°; O4-C5-C7-C8 -176°; C5-C7-C8-C9 104°,0.80

### C=C[C@@H](OC(=O)Cc1ccncc1)C1CCC1

conformer,shape,energy above the lowest (kcal/mol)
1,C1-C2-C3-O4 -1°; C2-C3-O4-C5 -138°; C3-O4-C5-O6 6°; O4-C5-C7-C8 74°; C5-C7-C8-C9 87°,0.00
2,C1-C2-C3-O4 124°; C2-C3-O4-C5 -137°; C3-O4-C5-O6 5°; O4-C5-C7-C8 78°; C5-C7-C8-C9 -96°,0.15
3,C1-C2-C3-O4 127°; C2-C3-O4-C5 -140°; C3-O4-C5-O6 9°; O4-C5-C7-C8 80°; C5-C7-C8-C9 82°,0.39
4,C1-C2-C3-O4 122°; C2-C3-O4-C5 -99°; C3-O4-C5-O6 5°; O4-C5-C7-C8 76°; C5-C7-C8-C9 74°,0.76
5,C1-C2-C3-O4 126°; C2-C3-O4-C5 -138°; C3-O4-C5-O6 -2°; O4-C5-C7-C8 -89°; C5-C7-C8-C9 92°,1.36

### C=C[C@@H](OC(=O)Cc1ccncc1)P(C)C

conformer,shape,energy above the lowest (kcal/mol)
1,C1-C2-C3-O4 -4°; C2-C3-O4-C5 -130°; C3-O4-C5-O6 2°; O4-C5-C7-C8 78°; C5-C7-C8-C9 -95°,0.00
2,C1-C2-C3-O4 -5°; C2-C3-O4-C5 -129°; C3-O4-C5-O6 2°; O4-C5-C7-C8 81°; C5-C7-C8-C9 -98°,0.03
3,C1-C2-C3-O4 -4°; C2-C3-O4-C5 -112°; C3-O4-C5-O6 -5°; O4-C5-C7-C8 -61°; C5-C7-C8-C9 -75°,0.82
4,C1-C2-C3-O4 -16°; C2-C3-O4-C5 -85°; C3-O4-C5-O6 -6°; O4-C5-C7-C8 -77°; C5-C7-C8-C9 108°,2.15
5,C1-C2-C3-O4 -7°; C2-C3-O4-C5 -93°; C3-O4-C5-O6 -2°; O4-C5-C7-C8 165°; C5-C7-C8-C9 -110°,2.19

### C=C[C@@H](OC(=O)Cc1ccncc1)c1ccco1

conformer,shape,energy above the lowest (kcal/mol)
1,C1-C2-C3-O4 2°; C2-C3-O4-C5 -162°; C3-O4-C5-O6 16°; O4-C5-C7-C8 73°; C5-C7-C8-C9 59°,0.00
2,C1-C2-C3-O4 -2°; C2-C3-O4-C5 -115°; C3-O4-C5-O6 9°; O4-C5-C7-C8 79°; C5-C7-C8-C9 -79°,0.22
3,C1-C2-C3-O4 7°; C2-C3-O4-C5 -146°; C3-O4-C5-O6 0°; O4-C5-C7-C8 -49°; C5-C7-C8-C9 -84°,0.24
4,C1-C2-C3-O4 111°; C2-C3-O4-C5 -89°; C3-O4-C5-O6 1°; O4-C5-C7-C8 82°; C5-C7-C8-C9 -80°,0.30
5,C1-C2-C3-O4 120°; C2-C3-O4-C5 -156°; C3-O4-C5-O6 3°; O4-C5-C7-C8 -168°; C5-C7-C8-C9 115°,0.62

### C=C[C@@H](OC(=O)Cc1ccncc1)c1cccs1

conformer,shape,energy above the lowest (kcal/mol)
1,C1-C2-C3-O4 -2°; C2-C3-O4-C5 -157°; C3-O4-C5-O6 13°; O4-C5-C7-C8 84°; C5-C7-C8-C9 101°,0.00
2,C1-C2-C3-O4 -6°; C2-C3-O4-C5 -90°; C3-O4-C5-O6 -4°; O4-C5-C7-C8 -80°; C5-C7-C8-C9 -75°,0.91
3,C1-C2-C3-O4 122°; C2-C3-O4-C5 -163°; C3-O4-C5-O6 10°; O4-C5-C7-C8 76°; C5-C7-C8-C9 67°,0.96
4,C1-C2-C3-O4 -5°; C2-C3-O4-C5 -156°; C3-O4-C5-O6 5°; O4-C5-C7-C8 13°; C5-C7-C8-C9 73°,1.07
5,C1-C2-C3-O4 -2°; C2-C3-O4-C5 -155°; C3-O4-C5-O6 3°; O4-C5-C7-C8 -176°; C5-C7-C8-C9 -73°,1.26